Calculated bond lengths and angles (gas phase, atoms numbered as in the SMILES, hydrogens last)

CC(C)(C)[C@@H]1c2ccccc2C[C@@H]1NO

| bond | length (Å) |
| --- | --- |
| C1-C2 | 1.530 |
| C2-C3 | 1.530 |
| C2-C4 | 1.533 |
| C2-C5 | 1.545 |
| C5-C6 | 1.523 |
| C6:C7 | 1.390 |
| C7:C8 | 1.395 |
| C8:C9 | 1.391 |
| C9:C10 | 1.393 |
| C10:C11 | 1.387 |
| C11-C12 | 1.505 |
| C12-C13 | 1.537 |
| C13-N14 | 1.463 |
| N14-O15 | 1.443 |
| C13-C5 | 1.549 |
| C11:C6 | 1.400 |

| angle | value (degrees) |
| --- | --- |
| C1-C2-C3 | 108.9 |
| C1-C2-C4 | 107.4 |
| C1-C2-C5 | 108.7 |
| C3-C2-C4 | 109.2 |
| C3-C2-C5 | 113.8 |
| C4-C2-C5 | 108.7 |
| C2-C5-C6 | 120.4 |
| C2-C5-C13 | 118.6 |
| C6-C5-C13 | 101.5 |
| C5-C6-C7 | 131.5 |
| C5-C6-C11 | 109.0 |
| C7-C6-C11 | 119.5 |
| C6-C7-C8 | 119.4 |
| C7-C8-C9 | 120.8 |

CC(C)(C)[C@@H]1c2ccccc2C[C@H]1NO

| bond | length (Å) |
| --- | --- |
| C1-C2 | 1.529 |
| C2-C3 | 1.528 |
| C2-C4 | 1.528 |
| C2-C5 | 1.552 |
| C5-C6 | 1.514 |
| C6:C7 | 1.392 |
| C7:C8 | 1.392 |
| C8:C9 | 1.393 |
| C9:C10 | 1.392 |
| C10:C11 | 1.389 |
| C11-C12 | 1.504 |
| C12-C13 | 1.541 |
| C13-N14 | 1.464 |
| N14-O15 | 1.441 |
| C13-C5 | 1.548 |
| C11:C6 | 1.395 |

| angle | value (degrees) |
| --- | --- |
| C1-C2-C3 | 109.7 |
| C1-C2-C4 | 107.9 |
| C1-C2-C5 | 108.8 |
| C3-C2-C4 | 108.6 |
| C3-C2-C5 | 111.8 |
| C4-C2-C5 | 109.9 |
| C2-C5-C6 | 115.4 |
| C2-C5-C13 | 114.0 |
| C6-C5-C13 | 102.1 |
| C5-C6-C7 | 128.9 |
| C5-C6-C11 | 111.1 |
| C7-C6-C11 | 120.0 |
| C6-C7-C8 | 119.3 |
| C7-C8-C9 | 120.5 |

O=C(CBr)/N=C\CO

| bond | length (Å) |
| --- | --- |
| O1=C2 | 1.214 |
| C2-C3 | 1.505 |
| C3-Br4 | 1.943 |
| C2-N5 | 1.396 |
| N5=C6 | 1.274 |
| C6-C7 | 1.509 |
| C7-O8 | 1.414 |

| angle | value (degrees) |
| --- | --- |
| O1-C2-C3 | 122.0 |
| O1-C2-N5 | 123.3 |
| C3-C2-N5 | 114.5 |
| C2-C3-Br4 | 108.3 |
| C2-N5-C6 | 119.9 |
| N5-C6-C7 | 124.6 |
| C6-C7-O8 | 109.0 |

CC(=O)O[C@@H](C#N)NC(=O)c1ccccc1

| bond | length (Å) |
| --- | --- |
| C1-C2 | 1.494 |
| C2=O3 | 1.204 |
| C2-O4 | 1.356 |
| O4-C5 | 1.435 |
| C5-C6 | 1.475 |
| C6#N7 | 1.155 |
| C5-N8 | 1.419 |
| N8-C9 | 1.378 |
| C9=O10 | 1.215 |
| C9-C11 | 1.490 |
| C11:C12 | 1.394 |
| C12:C13 | 1.387 |
| C13:C14 | 1.392 |
| C14:C15 | 1.390 |
| C15:C16 | 1.390 |
| C16:C11 | 1.395 |

| angle | value (degrees) |
| --- | --- |
| C1-C2-O3 | 126.4 |
| C1-C2-O4 | 110.9 |
| O3-C2-O4 | 122.7 |
| C2-O4-C5 | 115.5 |
| O4-C5-C6 | 109.8 |
| O4-C5-N8 | 114.5 |
| C6-C5-N8 | 111.3 |
| C5-C6-N7 | 177.2 |
| C5-N8-C9 | 119.3 |
| N8-C9-O10 | 121.7 |
| N8-C9-C11 | 115.5 |
| O10-C9-C11 | 122.7 |
| C9-C11-C12 | 117.3 |
| C9-C11-C16 | 122.8 |

COC(=O)CC(=O)/C=C/[S@@](C)=O

| bond | length (Å) |
| --- | --- |
| C1-O2 | 1.434 |
| O2-C3 | 1.334 |
| C3=O4 | 1.207 |
| C3-C5 | 1.510 |
| C5-C6 | 1.528 |
| C6=O7 | 1.211 |
| C6-C8 | 1.479 |
| C8=C9 | 1.335 |
| C9-S10 | 1.773 |
| S10-C11 | 1.801 |
| S10=O12 | 1.477 |

| angle | value (degrees) |
| --- | --- |
| C1-O2-C3 | 114.7 |
| O2-C3-O4 | 123.9 |
| O2-C3-C5 | 110.9 |
| O4-C3-C5 | 125.2 |
| C3-C5-C6 | 111.6 |
| C5-C6-O7 | 120.4 |
| C5-C6-C8 | 119.0 |
| O7-C6-C8 | 120.6 |
| C6-C8-C9 | 123.8 |
| C8-C9-S10 | 119.5 |
| C9-S10-C11 | 94.7 |
| C9-S10-O12 | 107.8 |
| C11-S10-O12 | 107.5 |

CSC[C@@H](N)CC(C)(C)C

| bond | length (Å) |
| --- | --- |
| C1-S2 | 1.801 |
| S2-C3 | 1.805 |
| C3-C4 | 1.534 |
| C4-N5 | 1.457 |
| C4-C6 | 1.526 |
| C6-C7 | 1.541 |
| C7-C8 | 1.529 |
| C7-C9 | 1.529 |
| C7-C10 | 1.526 |

| angle | value (degrees) |
| --- | --- |
| C1-S2-C3 | 99.8 |
| S2-C3-C4 | 114.6 |
| C3-C4-N5 | 113.5 |
| C3-C4-C6 | 108.6 |
| N5-C4-C6 | 111.6 |
| C4-C6-C7 | 118.5 |
| C6-C7-C8 | 111.8 |
| C6-C7-C9 | 107.3 |
| C6-C7-C10 | 110.9 |
| C8-C7-C9 | 108.3 |
| C8-C7-C10 | 109.4 |
| C9-C7-C10 | 109.2 |